# Geometry and vibrations (calculated, gas phase, Å, at the energy minimum)

## C=CCC/C(=N/CCC(C)=O)OC, C10H17NO2

30
C10H17NO2
C -1.764 -1.361 3.619
C -1.160 -1.913 2.568
C -0.529 -1.191 1.417
C -0.615 0.321 1.508
C 0.039 1.010 0.345
N 0.606 0.360 -0.581
C 1.202 1.121 -1.672
C 1.818 0.155 -2.675
C 0.735 -0.730 -3.263
C 0.718 -2.171 -2.839
O -0.091 -0.266 -4.020
O 0.013 2.371 0.301
C -0.628 3.097 1.342
H -1.857 -0.291 3.737
H -2.188 -1.977 4.399
H -1.106 -2.995 2.516
H -0.990 -1.521 0.485
H 0.518 -1.488 1.333
H -0.150 0.668 2.434
H -1.662 0.630 1.560
H 0.444 1.727 -2.173
H 1.964 1.805 -1.292
H 2.583 -0.446 -2.182
H 2.274 0.715 -3.491
H 0.626 -2.204 -1.752
H 1.666 -2.645 -3.099
H -0.106 -2.696 -3.311
H -1.687 2.850 1.407
H -0.150 2.921 2.304
H -0.522 4.143 1.076

Vibrational wavenumbers, cm⁻¹: 21, 32, 44, 48, 73, 98, 114, 156, 171, 175, 183, 212, 256, 274, 322, 375, 381, 509, 515, 531, 560, 591, 608, 660, 776, 803, 811, 887, 927, 937, 964, 979, 1023, 1025, 1049, 1052, 1084, 1092, 1134, 1143, 1178, 1179, 1192, 1201, 1247, 1253, 1259, 1324, 1328, 1341, 1366, 1384, 1393, 1427, 1458, 1472, 1478, 1480, 1484, 1484, 1486, 1488, 1514, 1514, 1693, 1738, 1771, 3030, 3031, 3038, 3044, 3050, 3055, 3065, 3077, 3087, 3110, 3114, 3119, 3147, 3156, 3159, 3162, 3239
Zero-point energy: 162.1 kcal/mol
Entropy at 298.15 K (vibrations below 60 cm^-1 counted as 60): 530.0 J/(mol K)
Rotational constants (GHz): 0.964, 0.429, 0.319

## C=CCC/C(=N/CF)OC, C7H12FNO

22
C7H12FNO
C 2.033 -0.667 3.137
C 2.021 -0.056 1.954
C 0.789 0.473 1.290
C 0.516 -0.257 -0.021
C -0.691 0.270 -0.740
N -1.356 1.248 -0.294
C -2.488 1.675 -1.050
F -3.052 2.760 -0.415
O -1.071 -0.325 -1.907
C -0.341 -1.446 -2.394
H 1.120 -0.807 3.702
H 2.950 -1.034 3.575
H 2.956 0.069 1.416
H -0.071 0.368 1.950
H 0.893 1.538 1.081
H 1.384 -0.177 -0.680
H 0.383 -1.323 0.175
H -2.209 1.992 -2.055
H -3.250 0.896 -1.107
H 0.700 -1.192 -2.585
H -0.395 -2.285 -1.703
H -0.820 -1.720 -3.328

Vibrational wavenumbers, cm⁻¹: 42, 50, 70, 93, 114, 125, 178, 203, 235, 299, 310, 416, 441, 539, 586, 607, 677, 797, 858, 939, 951, 995, 1024, 1071, 1076, 1095, 1106, 1139, 1150, 1177, 1179, 1233, 1247, 1280, 1308, 1322, 1332, 1410, 1429, 1462, 1472, 1487, 1492, 1509, 1514, 1514, 1695, 1755, 3030, 3040, 3049, 3062, 3070, 3093, 3112, 3125, 3136, 3145, 3164, 3235
Zero-point energy: 116.2 kcal/mol
Entropy at 298.15 K (vibrations below 60 cm^-1 counted as 60): 454.7 J/(mol K)
Rotational constants (GHz): 1.618, 0.676, 0.492

## C=CCC/C(=N\CF)OC, C7H12FNO

22
C7H12FNO
C 1.511 0.760 3.246
C 1.780 0.755 1.942
C 0.742 0.847 0.870
C 0.694 -0.440 0.034
C -0.300 -0.333 -1.083
N -1.478 -0.808 -1.166
C -1.964 -1.590 -0.074
F -1.975 -0.868 1.119
O 0.198 0.405 -2.087
C -0.672 0.617 -3.199
H 2.296 0.680 3.985
H 0.494 0.847 3.605
H 2.810 0.660 1.613
H -0.238 1.022 1.315
H 0.965 1.682 0.204
H 0.443 -1.279 0.680
H 1.673 -0.623 -0.408
H -1.356 -2.480 0.101
H -2.993 -1.875 -0.270
H -0.106 1.228 -3.893
H -0.946 -0.332 -3.654
H -1.578 1.126 -2.880

Vibrational wavenumbers, cm⁻¹: 46, 63, 78, 113, 116, 160, 198, 212, 241, 309, 319, 418, 431, 557, 634, 685, 722, 785, 850, 940, 954, 979, 1013, 1020, 1045, 1063, 1128, 1130, 1160, 1185, 1232, 1237, 1272, 1290, 1312, 1325, 1360, 1379, 1424, 1459, 1480, 1491, 1492, 1503, 1508, 1542, 1695, 1714, 3039, 3046, 3061, 3064, 3102, 3129, 3133, 3139, 3142, 3148, 3173, 3237
Zero-point energy: 116.8 kcal/mol
Entropy at 298.15 K (vibrations below 60 cm^-1 counted as 60): 445.0 J/(mol K)
Rotational constants (GHz): 1.727, 0.836, 0.603

## C=CCC/C(=N/CN(C)C)OC, C9H18N2O

30
C9H18N2O
C 2.563 -1.318 -1.027
C 2.552 -0.021 -1.328
C 2.149 1.072 -0.387
C 0.871 1.772 -0.848
C -0.372 0.972 -0.556
N -0.380 0.036 0.292
C -1.645 -0.656 0.531
N -1.571 -1.591 1.627
C -0.595 -2.638 1.387
C -1.304 -0.918 2.886
O -1.527 1.304 -1.209
C -1.533 2.383 -2.133
H 2.265 -1.661 -0.046
H 2.860 -2.061 -1.752
H 2.841 0.291 -2.328
H 2.000 0.669 0.613
H 2.946 1.817 -0.340
H 0.937 1.977 -1.918
H 0.771 2.743 -0.355
H -1.932 -1.203 -0.370
H -2.436 0.064 0.749
H -0.809 -3.124 0.435
H 0.433 -2.257 1.357
H -0.667 -3.383 2.178
H -0.321 -0.430 2.903
H -2.070 -0.163 3.064
H -1.344 -1.645 3.697
H -2.574 2.535 -2.397
H -1.139 3.296 -1.691
H -0.969 2.138 -3.033

Vibrational wavenumbers, cm⁻¹: 19, 43, 65, 81, 98, 104, 114, 201, 220, 227, 242, 255, 274, 294, 364, 408, 420, 435, 495, 562, 580, 603, 668, 807, 862, 873, 927, 940, 984, 1012, 1016, 1034, 1058, 1073, 1083, 1118, 1131, 1138, 1175, 1179, 1193, 1210, 1244, 1252, 1269, 1325, 1326, 1361, 1363, 1385, 1408, 1436, 1455, 1460, 1476, 1480, 1484, 1485, 1487, 1499, 1510, 1513, 1517, 1525, 1697, 1740, 2974, 2982, 3024, 3029, 3040, 3045, 3071, 3072, 3073, 3078, 3113, 3115, 3116, 3116, 3133, 3152, 3154, 3242
Zero-point energy: 167.0 kcal/mol
Entropy at 298.15 K (vibrations below 60 cm^-1 counted as 60): 504.8 J/(mol K)
Rotational constants (GHz): 0.981, 0.660, 0.459

## C=CCC/C(=N\CN(C)C)OC, C9H18N2O

30
C9H18N2O
C -2.018 -0.332 -2.380
C -1.485 0.878 -2.215
C -1.933 1.863 -1.182
C -0.881 2.063 -0.080
C -0.689 0.811 0.729
N 0.291 0.014 0.757
C 1.449 0.269 -0.095
N 2.451 -0.763 0.007
C 3.002 -0.849 1.348
C 1.938 -2.052 -0.425
O -1.788 0.583 1.486
C -1.757 -0.613 2.259
H -2.846 -0.665 -1.768
H -1.646 -1.015 -3.129
H -0.651 1.179 -2.842
H -2.124 2.830 -1.653
H -2.865 1.527 -0.727
H 0.067 2.369 -0.519
H -1.210 2.854 0.594
H 1.141 0.327 -1.142
H 1.921 1.216 0.182
H 3.403 0.122 1.638
H 3.817 -1.571 1.353
H 2.256 -1.155 2.093
H 2.753 -2.775 -0.436
H 1.141 -2.429 0.228
H 1.542 -1.964 -1.436
H -1.640 -1.482 1.613
H -0.929 -0.593 2.964
H -2.707 -0.647 2.781

Vibrational wavenumbers, cm⁻¹: 13, 31, 57, 83, 95, 122, 140, 194, 220, 231, 243, 260, 286, 314, 346, 407, 423, 437, 466, 553, 599, 652, 698, 827, 854, 868, 936, 940, 985, 1017, 1023, 1031, 1038, 1072, 1079, 1091, 1118, 1136, 1185, 1192, 1210, 1224, 1226, 1250, 1301, 1322, 1329, 1354, 1371, 1375, 1399, 1436, 1457, 1461, 1476, 1483, 1486, 1489, 1492, 1498, 1499, 1510, 1512, 1526, 1694, 1737, 2979, 2983, 3011, 3044, 3052, 3064, 3066, 3073, 3074, 3099, 3114, 3116, 3121, 3128, 3136, 3146, 3163, 3236
Zero-point energy: 167.2 kcal/mol
Entropy at 298.15 K (vibrations below 60 cm^-1 counted as 60): 501.2 J/(mol K)
Rotational constants (GHz): 1.128, 0.604, 0.503

## C=CCC/C(=N/COC(F)(F)F)OC, C8H12F3NO2

26
C8H12F3NO2
C 0.085 2.569 -2.925
C 0.112 1.508 -2.119
C -1.116 0.860 -1.557
C -1.223 1.009 -0.040
C -0.233 0.171 0.716
N 0.520 -0.660 0.128
C 1.396 -1.439 0.951
O 2.125 -2.366 0.137
C 1.541 -3.553 -0.050
F 2.294 -4.262 -0.873
F 1.415 -4.245 1.094
F 0.314 -3.466 -0.569
O -0.165 0.295 2.070
C -1.051 1.186 2.742
H 0.994 3.008 -3.307
H -0.851 3.018 -3.233
H 1.060 1.069 -1.833
H -1.117 -0.202 -1.801
H -1.999 1.314 -2.008
H -1.099 2.058 0.237
H -2.225 0.720 0.287
H 0.860 -1.981 1.730
H 2.163 -0.823 1.415
H -0.858 2.220 2.465
H -2.092 0.938 2.541
H -0.849 1.053 3.799

Vibrational wavenumbers, cm⁻¹: 18, 28, 36, 61, 69, 92, 105, 144, 198, 210, 226, 270, 286, 319, 357, 426, 451, 498, 543, 573, 587, 623, 646, 678, 688, 815, 859, 868, 918, 936, 1010, 1034, 1053, 1080, 1081, 1097, 1139, 1150, 1178, 1185, 1190, 1225, 1247, 1260, 1287, 1309, 1312, 1332, 1370, 1405, 1438, 1458, 1472, 1483, 1488, 1505, 1513, 1515, 1692, 1750, 3031, 3049, 3050, 3060, 3076, 3102, 3122, 3127, 3140, 3164, 3176, 3234
Zero-point energy: 127.4 kcal/mol
Entropy at 298.15 K (vibrations below 60 cm^-1 counted as 60): 522.7 J/(mol K)
Rotational constants (GHz): 0.894, 0.358, 0.283